**Bonds broken and formed (computed, gas phase, 298.15 K, bond dissociation enthalpies in kJ/mol, machine-learned potential, ±2 kJ/mol)**

COCC(CC(=O)O)N=O + hydrogen bromide (Br) -> COCBr + O=NCCC(=O)O: ΔH 13.1 kJ/mol
  broken: C-C in COCC(CC(=O)O)N=O 234.6, Br-H in hydrogen bromide (Br) 364.7
  formed: C-Br in COCBr 290.0, C-H in O=NCCC(=O)O 296.2